**Proton affinities of N#CCC(=O)Nc1cccc(CO)c1 (computed, isolated molecules, 298.15 K, ±0.6 kcal/mol)**

ion formed: atom, proton affinity (kcal/mol)
N#CCC(=[OH+])Nc1cccc(CO)c1: O, 204.6
N#CCC(=O)Nc1cccc(C[OH2+])c1: O, 202.9
[NH+]#CCC(=O)Nc1cccc(CO)c1: N, 189.7